Conformers, computed (isolated molecules, atoms numbered as in the SMILES, hydrogens last, ±0.4 kJ/mol)

**NS(=O)(=O)[C@H]1CCNC[C@H]2CCOC[C@]21Cc1cccnc1**

conformer	shape	ΔE (kJ/mol)
1	H23-N1-S2-O3 -130°; N1-S2-C5-C6 45°; C14-C15-C16-C17 58°; C15-C16-C17-C18 -81°; C9 on C10 axial; C16 on C15 axial; C5 on C15 equatorial	0.00
2	H23-N1-S2-O3 -123°; N1-S2-C5-C6 157°; C14-C15-C16-C17 59°; C15-C16-C17-C18 98°; C9 on C10 axial; C16 on C15 axial; C5 on C15 equatorial	0.73
3	H23-N1-S2-O3 -2°; N1-S2-C5-C6 64°; C14-C15-C16-C17 -180°; C15-C16-C17-C18 -87°; C9 on C10 equatorial; C16 on C15 equatorial; C5 on C15 axial	4.08
4	H23-N1-S2-O3 3°; N1-S2-C5-C6 45°; C14-C15-C16-C17 178°; C15-C16-C17-C18 -98°; C9 on C10 axial; C16 on C15 axial; C5 on C15 equatorial	4.57
5	H23-N1-S2-O3 114°; N1-S2-C5-C6 67°; C14-C15-C16-C17 161°; C15-C16-C17-C18 -150°; C9 on C10 axial; C16 on C15 axial; C5 on C15 equatorial	14.04

**NS(=O)(=O)[C@H]1CCNC[C@@H]2CCOC[C@]21Cc1cccnc1**

conformer	shape	ΔE (kJ/mol)
1	H23-N1-S2-O3 -5°; N1-S2-C5-C6 67°; C14-C15-C16-C17 62°; C15-C16-C17-C18 -83°; C9 on C10 equatorial; C16 on C15 axial; C5 on C15 equatorial	0.00
2	H23-N1-S2-O3 1°; N1-S2-C5-C6 65°; C14-C15-C16-C17 175°; C15-C16-C17-C18 -85°; C9 on C10 equatorial; C16 on C15 axial; C5 on C15 equatorial	0.59
3	H23-N1-S2-O3 -125°; N1-S2-C5-C6 -55°; C14-C15-C16-C17 174°; C15-C16-C17-C18 -84°; C9 on C10 equatorial; C16 on C15 axial; C5 on C15 equatorial	5.89
4	H23-N1-S2-O3 -133°; N1-S2-C5-C6 66°; C14-C15-C16-C17 63°; C15-C16-C17-C18 -83°; C9 on C10 equatorial; C16 on C15 axial; C5 on C15 equatorial	8.45
5	H23-N1-S2-O3 131°; N1-S2-C5-C6 147°; C14-C15-C16-C17 55°; C15-C16-C17-C18 -84°; C9 on C10 equatorial; C16 on C15 axial; C5 on C15 equatorial	10.77